Acidities, computed (gas phase, 298.15 K, ±2 kJ/mol)

**COc1ccc(C=CS)cc1**

ion formed: atom; deprotonation enthalpy (kJ/mol)
COc1ccc(C=C[S-])cc1: S; 1411.7

**C#Cc1c[nH]c2cc(Br)ccc12**

C#Cc1c[n-]c2cc(Br)ccc12: N; 1401.3
[C-]#Cc1c[nH]c2cc(Br)ccc12: C; 1551.1

**C#CNC(=O)Nc1ccc(C)cc1**

C#C[N-]C(=O)Nc1ccc(C)cc1: N; 1409.4
C#CNC(=O)[N-]c1ccc(C)cc1: N; 1434.3
[C-]#CNC(=O)Nc1ccc(C)cc1: C; 1513.6

**CC(=O)CCC(=O)C(=O)Cc1ccncc1**

CC(=O)CCC(=O)C(=O)[CH-]c1ccncc1: C; 1379.9
CC(=O)C[CH-]C(=O)C(=O)Cc1ccncc1: C; 1412.0
CC(=O)[CH-]CC(=O)C(=O)Cc1ccncc1: C; 1432.4
[CH2-]C(=O)CCC(=O)C(=O)Cc1ccncc1: C; 1436.6

**CC(=O)CCCC(=O)O**

CC(=O)CCCC(=O)[O-]: O; 1421.5
[CH2-]C(=O)CCCC(=O)O: C; 1447.8
CC(=O)CC[CH-]C(=O)O: C; 1518.3

**CCCS(=O)(=O)NCNC(C)=O**

CCCS(=O)(=O)[N-]CNC(C)=O: N; 1423.2
CCCS(=O)(=O)NC[N-]C(C)=O: N; 1450.9
[CH2-]C(=O)NCNS(=O)(=O)CCC: C; 1521.2